Calculated positions (bohr), relaxed molecules. Atoms in the order of the SMILES, hydrogens last

# C=C[C@@H](O/C=C\c1ccc(F)cc1)OC(F)(F)F

Positions:
C1 -2.947 5.412 -1.286
C2 -4.427 4.348 0.442
C3 -4.167 1.649 1.264
O4 -1.874 0.524 0.602
C5 0.242 1.523 1.714
C6 2.583 0.806 1.089
C7 3.428 -1.028 -0.795
C8 6.033 -1.292 -1.179
C9 7.003 -2.995 -2.921
C10 5.327 -4.454 -4.295
F11 6.242 -6.114 -5.984
C12 2.740 -4.259 -3.981
C13 1.797 -2.545 -2.231
O14 -4.533 1.648 3.951
C15 -5.446 -0.507 4.957
F16 -3.970 -2.496 4.529
F17 -7.732 -1.078 4.046
F18 -5.642 -0.173 7.421
H19 -1.409 4.384 -2.152
H20 -3.246 7.346 -1.859
H21 -5.971 5.368 1.308
H22 -5.610 0.466 0.397
H23 -0.092 2.912 3.171
H24 4.059 1.739 2.151
H25 7.323 -0.143 -0.086
H26 9.011 -3.204 -3.218
H27 1.499 -5.440 -5.088
H28 -0.217 -2.397 -1.967

# O=C([C@@H]1CO1)[N+](=O)[O-]

Positions:
O1 0.495 -1.377 -3.336
C2 -0.390 -1.086 -1.311
C3 0.858 -0.184 1.044
C4 2.324 2.175 0.862
O5 3.529 -0.219 0.916
N6 -3.252 -1.586 -0.956
O7 -4.312 -2.807 -2.571
O8 -4.197 -0.639 0.933
H9 0.006 -0.723 2.815
H10 2.533 3.310 2.547
H11 2.404 3.137 -0.941